Calculated bond dissociation enthalpy by substituent (gas phase, 298.15 K, ±0.5 kcal/mol)

substituent	molecule	product	bond dissociation enthalpy (kcal/mol)
isopropyl	CC(C)COCN(C)C	CC(C)[CH]OCN(C)C + [H]	95.1
methylthio	CSCOCN(C)C	CS[CH]OCN(C)C + [H]	93.1
methylsulfonyl	CN(C)COCS(C)(=O)=O	CN(C)CO[CH]S(C)(=O)=O + [H]	95.9
propargyl	C#CCCOCN(C)C	C#CC[CH]OCN(C)C + [H]	95.7
methoxycarbonyl	COC(=O)COCN(C)C	COC(=O)[CH]OCN(C)C + [H]	87.5

substituent	molecule	product	bond dissociation enthalpy (kcal/mol)
chloromethyl	O=C(NCCl)NCCl	O=[C]NCCl + [NH]CCl	96.1
benzyl	O=C(NCCl)NCc1ccccc1	O=[C]NCc1ccccc1 + [NH]CCl	94.5
2-oxopropyl	CC(=O)CNC(=O)NCCl	CC(=O)CN[C]=O + [NH]CCl	95.2
methylthio	CSNC(=O)NCCl	CSN[C]=O + [NH]CCl	97.0
methoxymethyl	COCNC(=O)NCCl	COCN[C]=O + [NH]CCl	94.8

substituent	molecule	product	bond dissociation enthalpy (kcal/mol)
isopropyl	CC(C)C(Br)CCC(=O)O	CC(C)C(Br)[CH]CC(=O)O + [H]	97.3
formyl	O=CC(Br)CCC(=O)O	O=CC(Br)[CH]CC(=O)O + [H]	98.0
H	O=C(O)CCCBr	O=C(O)C[CH]CBr + [H]	97.5
trimethylsilyl	C[Si](C)(C)C(Br)CCC(=O)O	C[Si](C)(C)C(Br)[CH]CC(=O)O + [H]	96.3
methyl	CC(Br)CCC(=O)O	CC(Br)[CH]CC(=O)O + [H]	97.7